Geometry and vibrations, calculated (gas phase, Å, at the energy minimum)

**COCC(=O)Cc1ccc(C)cc1, C11H14O2**

Frequencies (harmonic, cm-1): 22, 35, 41, 68, 85, 90, 149, 179, 233, 274, 315, 353, 393, 414, 434, 471, 513, 530, 608, 651, 718, 759, 802, 839, 845, 854, 948, 964, 986, 1007, 1022, 1028, 1042, 1065, 1123, 1142, 1173, 1188, 1203, 1220, 1237, 1244, 1249, 1281, 1308, 1327, 1350, 1397, 1418, 1444, 1473, 1475, 1496, 1497, 1501, 1502, 1517, 1554, 1623, 1663, 1773, 2978, 3000, 3038, 3052, 3061, 3075, 3105, 3127, 3137, 3144, 3168, 3170, 3184, 3192
Zero-point energy: 142.3 kcal/mol
Entropy at 298.15 K (vibrations below 60 cm^-1 counted as 60): 489.9 J/(mol K)
Rotational constants (GHz): 1.279, 0.491, 0.397

27
COCC(=O)Cc1ccc(C)cc1 C11H14O2
C 1.690 1.561 -2.720
O 2.050 1.314 -1.378
C 1.398 2.198 -0.501
C 1.635 1.780 0.938
O 1.600 2.608 1.820
C 1.808 0.303 1.211
C 0.495 -0.403 0.964
C -0.555 -0.251 1.870
C -1.779 -0.867 1.645
C -1.993 -1.649 0.510
C -3.306 -2.345 0.289
C -0.945 -1.788 -0.397
C 0.283 -1.173 -0.177
H 0.615 1.417 -2.865
H 2.235 0.853 -3.336
H 1.954 2.578 -3.019
H 0.312 2.180 -0.669
H 1.747 3.227 -0.625
H 2.116 0.199 2.250
H 2.577 -0.100 0.555
H -0.410 0.357 2.754
H -2.581 -0.738 2.362
H -3.308 -3.327 0.763
H -4.130 -1.773 0.714
H -3.501 -2.489 -0.772
H -1.090 -2.386 -1.288
H 1.083 -1.285 -0.896

**COCC(=O)Cc1ccc(N)cc1, C10H13NO2**

Frequencies (harmonic, cm-1): 22, 37, 68, 84, 89, 151, 182, 233, 274, 281, 329, 370, 406, 417, 436, 483, 516, 531, 604, 644, 652, 726, 778, 813, 831, 845, 855, 946, 955, 974, 1018, 1027, 1035, 1091, 1137, 1146, 1174, 1188, 1199, 1224, 1237, 1249, 1282, 1305, 1310, 1343, 1359, 1397, 1470, 1474, 1475, 1496, 1501, 1517, 1558, 1634, 1657, 1674, 1772, 2981, 3000, 3052, 3060, 3074, 3136, 3143, 3168, 3169, 3184, 3192, 3565, 3666
Zero-point energy: 135.6 kcal/mol
Entropy at 298.15 K (vibrations below 60 cm^-1 counted as 60): 477.5 J/(mol K)
Rotational constants (GHz): 1.278, 0.495, 0.400

26
COCC(=O)Cc1ccc(N)cc1 C10H13NO2
C 0.547 3.117 1.314
O 0.148 1.873 1.845
C 1.232 0.982 1.936
C 0.742 -0.407 2.295
O 1.476 -1.173 2.879
C -0.630 -0.804 1.803
C -0.601 -0.917 0.297
C -1.180 0.047 -0.524
C -1.117 -0.056 -1.908
C -0.464 -1.132 -2.509
N -0.348 -1.211 -3.900
C 0.128 -2.097 -1.691
C 0.059 -1.986 -0.310
H 1.311 3.587 1.938
H -0.333 3.753 1.286
H 0.941 2.997 0.300
H 1.751 0.905 0.971
H 1.958 1.300 2.690
H -1.356 -0.051 2.104
H -0.877 -1.759 2.263
H -1.684 0.892 -0.073
H -1.577 0.703 -2.528
H -1.085 -0.741 -4.399
H -0.216 -2.146 -4.247
H 0.645 -2.935 -2.141
H 0.527 -2.742 0.308

**COCCC(=O)CB(O)O, C5H11BO4**

Frequencies (harmonic, cm-1): 52, 63, 78, 96, 131, 167, 220, 254, 305, 318, 383, 456, 473, 495, 594, 605, 623, 766, 793, 796, 862, 898, 1006, 1029, 1038, 1063, 1113, 1153, 1163, 1185, 1201, 1211, 1239, 1268, 1282, 1363, 1386, 1422, 1442, 1456, 1467, 1482, 1501, 1511, 1527, 1765, 3013, 3020, 3041, 3053, 3071, 3080, 3107, 3118, 3148, 3616, 3853
Zero-point energy: 108.4 kcal/mol
Entropy at 298.15 K (vibrations below 60 cm^-1 counted as 60): 440.6 J/(mol K)
Rotational constants (GHz): 1.830, 0.893, 0.689

21
COCCC(=O)CB(O)O C5H11BO4
C 2.578 0.249 -1.221
O 1.229 0.437 -0.843
C 1.077 1.450 0.141
C -0.350 1.384 0.627
C -0.589 0.091 1.402
O 0.232 -0.285 2.211
C -1.830 -0.680 1.092
B -1.724 -1.560 -0.233
O -2.727 -2.465 -0.417
O -0.754 -1.468 -1.172
H 2.996 1.173 -1.627
H 3.177 -0.070 -0.365
H 2.596 -0.521 -1.985
H 1.307 2.424 -0.300
H 1.759 1.262 0.974
H -1.040 1.475 -0.212
H -0.544 2.212 1.311
H -2.069 -1.337 1.926
H -2.670 0.006 0.945
H -2.606 -2.954 -1.234
H -0.047 -0.822 -1.019